# Calculated electron affinities of radicals (isolated molecules, 298.15 K, ±0.5 kcal/mol)

{"radical": "[CH2]C(=O)OCCN=O", "anion": "[CH2-]C(=O)OCCN=O", "electron_affinity_kcal_per_mol": 47.2}
{"radical": "CC([CH]C(=O)O)N=O", "anion": "CC([CH-]C(=O)O)N=O", "electron_affinity_kcal_per_mol": 54.1}
{"radical": "C[C](C#N)N=O", "anion": "C[C-](C#N)N=O", "electron_affinity_kcal_per_mol": 58.6}
{"radical": "CC(CC([O])=O)N=O", "anion": "CC(CC(=O)[O-])N=O", "electron_affinity_kcal_per_mol": 86.9}